Geometry and vibrations (calculated, gas phase, Å, at the energy minimum)

**OC[C@@]12CCCS[C@H]1CCCS2, C9H16OS2**

28
C9H16OS2
H 1.439 -0.086 1.891
H 2.542 -0.438 0.566
C -1.307 -2.377 -0.478
O 1.961 -0.818 -1.885
H -0.906 0.307 1.495
H 2.872 1.843 1.377
C 1.672 0.154 0.849
H -1.548 -3.414 -0.244
C 0.478 -0.278 -0.013
H 2.297 1.889 -0.280
C 0.790 -0.127 -1.507
H 0.600 2.331 2.227
H 1.101 3.578 1.084
S -0.627 2.269 0.175
C -0.791 0.474 0.419
C -2.077 0.026 -0.275
H -2.001 0.205 -1.349
H -3.337 -1.696 -0.522
H 0.955 0.922 -1.741
C 0.852 2.522 1.181
H 1.866 -1.719 -1.554
H -1.166 -2.309 -1.558
H -0.064 -0.461 -2.101
H -2.569 -1.588 1.059
H -2.893 0.653 0.087
C -2.407 -1.439 -0.010
S 0.260 -2.059 0.367
C 2.008 1.638 0.741

Frequencies (harmonic, cm-1): 92, 114, 136, 171, 210, 259, 275, 290, 309, 334, 343, 347, 398, 431, 463, 488, 507, 564, 664, 695, 702, 761, 823, 842, 859, 873, 916, 926, 947, 975, 1025, 1044, 1061, 1071, 1086, 1106, 1121, 1143, 1177, 1188, 1210, 1236, 1242, 1262, 1285, 1313, 1319, 1327, 1356, 1374, 1380, 1387, 1390, 1396, 1427, 1470, 1473, 1485, 1486, 1493, 1504, 1531, 3019, 3028, 3030, 3032, 3035, 3040, 3046, 3050, 3078, 3088, 3091, 3098, 3108, 3109, 3123, 3753
Zero-point energy: 152.7 kcal/mol
Entropy at 298.15 K (vibrations below 60 cm^-1 counted as 60): 438.6 J/(mol K)
Rotational constants (GHz): 1.013, 0.676, 0.514

**OC[C@@]12CCOC[C@@H]1CCOC2, C9H16O3**

28
C9H16O3
H 2.432 -1.854 -0.559
H 1.794 0.590 0.318
C -1.822 1.326 -0.618
H 0.749 0.245 2.383
H -1.959 1.974 0.257
H 0.337 2.533 0.160
H -2.728 1.379 -1.218
H -2.331 -0.454 0.473
C -0.236 0.363 1.917
C 1.279 -0.322 -1.553
C 0.440 1.882 -0.717
H 1.171 2.335 -1.387
O -0.781 1.848 -1.428
C -0.187 -0.238 0.516
H -1.541 -0.745 -1.074
H -0.464 1.430 1.876
O 0.436 -2.356 -0.566
H 2.163 0.121 -2.017
C 1.551 -1.773 -1.212
C 0.900 0.484 -0.310
H -0.628 -2.260 1.143
H 1.733 -2.364 -2.107
C 0.185 -1.717 0.667
C -1.540 -0.104 -0.192
O -1.228 -0.323 2.672
H 1.076 -1.797 1.308
H -1.268 0.069 3.546
H 0.469 -0.272 -2.281

Frequencies (harmonic, cm-1): 92, 140, 152, 201, 210, 239, 279, 314, 328, 370, 398, 429, 433, 483, 503, 564, 619, 698, 728, 853, 864, 865, 907, 933, 955, 987, 1001, 1034, 1036, 1061, 1070, 1075, 1145, 1150, 1164, 1173, 1193, 1215, 1230, 1255, 1261, 1283, 1296, 1303, 1327, 1335, 1352, 1361, 1385, 1386, 1399, 1405, 1418, 1429, 1451, 1483, 1497, 1499, 1505, 1510, 1514, 1530, 2957, 2971, 2984, 2985, 2995, 3005, 3040, 3059, 3060, 3087, 3097, 3106, 3107, 3112, 3123, 3861
Zero-point energy: 157.0 kcal/mol
Entropy at 298.15 K (vibrations below 60 cm^-1 counted as 60): 417.4 J/(mol K)
Rotational constants (GHz): 1.114, 1.029, 0.686

**OC[C@@]12CCOC[C@H]1CCOC2, C9H16O3**

28
C9H16O3
H 2.579 0.515 -0.068
H -2.066 -1.154 0.415
H -0.865 1.275 -0.955
C -0.970 1.395 1.161
H -0.128 -1.811 1.040
H -2.944 0.146 -0.399
H 0.823 -0.581 1.888
H 2.164 -2.324 1.487
C -1.997 -0.392 -0.372
C -0.851 0.571 -0.113
H 0.592 -0.087 -2.337
H -0.641 -2.163 -2.747
H 1.485 -1.438 -1.628
O 1.455 1.676 1.138
H -0.634 -2.556 -1.026
C 0.212 2.352 1.228
H -1.899 1.971 1.158
C 0.514 -0.135 -0.191
H -0.985 0.757 2.047
C 0.721 -1.130 0.951
O -1.858 -1.009 -1.638
C -0.640 -1.732 -1.749
O 1.910 -1.869 0.684
H 1.496 1.635 -0.929
C 0.577 -0.841 -1.547
C 1.582 0.951 -0.075
H 0.234 2.898 2.169
H 0.133 3.078 0.408

Frequencies (harmonic, cm-1): 85, 148, 156, 196, 224, 264, 287, 317, 338, 347, 385, 407, 447, 486, 522, 537, 593, 642, 740, 838, 861, 891, 924, 936, 969, 983, 1007, 1018, 1035, 1056, 1091, 1116, 1132, 1143, 1168, 1180, 1193, 1216, 1223, 1236, 1265, 1279, 1300, 1301, 1328, 1337, 1351, 1369, 1380, 1383, 1399, 1403, 1417, 1428, 1455, 1482, 1493, 1499, 1507, 1509, 1516, 1533, 2977, 2979, 2984, 2997, 2999, 3034, 3038, 3039, 3078, 3088, 3090, 3105, 3107, 3109, 3117, 3864
Zero-point energy: 157.1 kcal/mol
Entropy at 298.15 K (vibrations below 60 cm^-1 counted as 60): 417.1 J/(mol K)
Rotational constants (GHz): 1.304, 0.904, 0.665

**OC[C@@H]1[C@@H]2OCN[C@@H]2O[C@H]1B(O)O, C6H12BNO5**

25
C6H12BNO5
H -2.085 0.166 0.666
N 0.529 1.606 -1.930
H -1.111 2.910 -1.694
H 0.701 -0.525 1.670
O -0.524 -3.291 0.598
H -1.663 -1.044 1.875
H -0.249 -4.199 0.745
O 1.596 -3.137 -0.430
H 1.214 1.666 1.157
H 2.334 1.191 -0.960
H -1.453 1.182 -1.429
C -1.378 -0.077 1.465
C 0.027 -0.156 0.894
B 0.421 -2.570 -0.061
C -0.716 1.978 -1.300
H 1.039 2.432 -2.207
O 1.264 -0.513 -1.075
C 0.569 1.202 0.417
H -1.398 1.731 2.110
C 0.137 -1.043 -0.355
C 1.292 0.888 -0.920
O -0.442 2.150 0.091
H 2.139 -2.485 -0.884
H -0.770 -0.926 -0.962
O -1.473 0.864 2.518

Frequencies (harmonic, cm-1): 48, 62, 75, 98, 134, 194, 216, 225, 298, 333, 389, 469, 487, 530, 550, 580, 600, 626, 666, 683, 723, 758, 809, 880, 892, 900, 948, 972, 992, 1011, 1034, 1066, 1069, 1086, 1093, 1108, 1132, 1154, 1170, 1207, 1240, 1258, 1287, 1298, 1315, 1349, 1361, 1367, 1385, 1402, 1418, 1425, 1432, 1466, 1469, 1514, 1545, 2985, 3021, 3041, 3049, 3114, 3117, 3127, 3136, 3559, 3809, 3814, 3856
Zero-point energy: 129.3 kcal/mol
Entropy at 298.15 K (vibrations below 60 cm^-1 counted as 60): 455.6 J/(mol K)
Rotational constants (GHz): 1.125, 0.678, 0.476